Conformers of CCC(=O)c1cccc(C(C)C)c1 (calculated, gas phase, atoms numbered as in the SMILES, hydrogens last, ±0.4 kJ/mol)

| conformer | shape | ΔE (kJ/mol) |
| --- | --- | --- |
| 1 | C1-C2-C3-O4 0°; C2-C3-C5-C6 -1°; C8-C9-C10-C11 118° | 0.0 |
| 2 | C1-C2-C3-O4 -1°; C2-C3-C5-C6 0°; C8-C9-C10-C11 62° | 0.3 |
| 3 | C1-C2-C3-O4 0°; C2-C3-C5-C6 -180°; C8-C9-C10-C11 -118° | 0.7 |
| 4 | C1-C2-C3-O4 0°; C2-C3-C5-C6 -180°; C8-C9-C10-C11 62° | 0.9 |
| 5 | C1-C2-C3-O4 97°; C2-C3-C5-C6 -3°; C8-C9-C10-C11 64° | 4.8 |